## Isomers (calculated, isolated molecules, 298.15 K)

### C4H7NO5S (±0.009 eV)

{"isomer": "C[S@](=O)[C@H](O)C(=O)C[N+](=O)[O-]", "enthalpy_above_the_lowest_of_these_ev": 0.029}
{"isomer": "C[S@](=O)[C@@H](O)C(=O)C[N+](=O)[O-]", "enthalpy_above_the_lowest_of_these_ev": 0.000}

### C9H11NOS (±0.02 eV)

{"isomer": "c1nc2c(o1)C[C@H]1CCSC[C@@H]21", "enthalpy_above_the_lowest_of_these_ev": 0.173}
{"isomer": "CC(=O)Nc1cscc1C1CC1", "enthalpy_above_the_lowest_of_these_ev": 0.000}